Bond strengths, calculated (isolated molecules, 298.15 K, some bonds left out, ±0.02 eV)

**N#CCCC(=N)O**

bond  radicals formed         bond dissociation enthalpy (eV)
C-C   [C]#N + [CH2]CC(=N)O    5.179
C-O   N#CCC[C]=N + [OH]       4.612
O-H   N#CCCC(=N)[O] + [H]     4.425
N-H   [N]=C(O)CCC#N + [H]     4.306
C-H   N#CC[CH]C(=N)O + [H]    4.141
C-C   [CH2]CC#N + N=[C]O      4.123
C-H   N#C[CH]CC(=N)O + [H]    4.051
C-C   [CH2]C#N + [CH2]C(=N)O  3.272

**NS(=O)(=O)C1(C=NO)CCCCCCO1**

bond  radicals formed                      bond dissociation enthalpy (eV)
N-H   [NH]S(=O)(=O)C1(C=NO)CCCCCCO1 + [H]  4.678
C-H   NS(=O)(=O)C1([C]=NO)CCCCCCO1 + [H]   4.553
C-H   NS(=O)(=O)C1(C=NO)CCCC[CH]CO1 + [H]  4.303
C-H   NS(=O)(=O)C1(C=NO)[CH]CCCCCO1 + [H]  4.280
C-H   NS(=O)(=O)C1(C=NO)C[CH]CCCCO1 + [H]  4.239
C-H   NS(=O)(=O)C1(C=NO)CC[CH]CCCO1 + [H]  4.193
C-H   NS(=O)(=O)C1(C=NO)CCC[CH]CCO1 + [H]  4.190
C-H   NS(=O)(=O)C1(C=NO)CCCCC[CH]O1 + [H]  4.183
C-C   NS(=O)(=O)[C]1CCCCCCO1 + [CH]=NO     3.899
O-H   NS(=O)(=O)C1(C=N[O])CCCCCCO1 + [H]   3.646
N-O   [N]=CC1(S(N)(=O)=O)CCCCCCO1 + [OH]   2.666
C-S   N[S](=O)=O + ON=C[C]1CCCCCCO1        2.293

**CC(=O)Oc1c(F)cccc1CN**

bond  radicals formed                  bond dissociation enthalpy (eV)
C-F   CC(=O)Oc1[c]cccc1CN + [F]        5.444
C-H   CC(=O)Oc1c(F)[c]ccc1CN + [H]     5.009
C-H   CC(=O)Oc1c(CN)[c]ccc1F + [H]     4.913
C-H   CC(=O)Oc1c(F)c[c]cc1CN + [H]     4.912
C-O   CC([O])=O + NCc1[c]c(F)ccc1      4.384
N-H   CC(=O)Oc1c(F)cccc1C[NH] + [H]    4.368
C-H   [CH2]C(=O)Oc1c(F)cccc1CN + [H]   4.278
C-C   CC(=O)Oc1[c]cccc1F + [CH2]N      4.270
C-C   [CH3] + NCc1cccc(F)c1O[C]=O      4.129
C-H   CC(=O)Oc1c(F)cccc1[CH]N + [H]    3.510
C-O   C[C]=O + NCc1cccc(F)c1[O]        3.224
C-N   [CH2]c1cccc(F)c1OC(C)=O + [NH2]  3.220

**CC(=O)OCCCCC(N)=O**

bond  radicals formed               bond dissociation enthalpy (eV)
N-H   CC(=O)OCCCCC([NH])=O + [H]    4.932
C-O   C[C]=O + NC(=O)CCCC[O]        4.403
C-N   CC(=O)OCCCC[C]=O + [NH2]      4.365
C-H   CC(=O)OC[CH]CCC(N)=O + [H]    4.329
C-H   CC(=O)O[CH]CCCC(N)=O + [H]    4.298
C-H   CC(=O)OCC[CH]CC(N)=O + [H]    4.282
C-H   [CH2]C(=O)OCCCCC(N)=O + [H]   4.278
C-H   CC(=O)OCCC[CH]C(N)=O + [H]    4.204
C-C   [CH3] + NC(=O)CCCCO[C]=O      4.130
C-C   [CH2]COC(C)=O + [CH2]CC(N)=O  4.020
C-C   [CH2]OC(C)=O + [CH2]CCC(N)=O  3.983
C-O   CC([O])=O + [CH2]CCCC(N)=O    3.966
C-C   [CH2]CCCOC(C)=O + N[C]=O      3.885
C-C   [CH2]CCOC(C)=O + [CH2]C(N)=O  3.846

**O=C(O)C1CCCc2ccncc21**

bond  radicals formed                bond dissociation enthalpy (eV)
C-H   O=C(O)C1CCCc2[c]cncc21 + [H]   4.896
O-H   [O]C(=O)C1CCCc2ccncc21 + [H]   4.713
C-O   O=[C]C1CCCc2ccncc21 + [OH]     4.700
C-H   O=C(O)C1CCCc2c[c]ncc21 + [H]   4.669
C-H   O=C(O)C1CCCc2ccn[c]c21 + [H]   4.639
C-H   O=C(O)C1[CH]CCc2ccncc21 + [H]  4.317
C-H   O=C(O)C1C[CH]Cc2ccncc21 + [H]  4.261
C-H   O=C(O)C1CC[CH]c2ccncc21 + [H]  3.744
C-H   O=C(O)[C]1CCCc2ccncc21 + [H]   3.584
C-C   O=[C]O + [CH]1CCCc2ccncc21     3.347

**CC#CC1COC(=O)C1CCl**

bond  radicals formed               bond dissociation enthalpy (eV)
C-C   [CH3] + [C]#CC1COC(=O)C1CCl   5.492
C-C   [C]#CC + O=C1OC[CH]C1CCl      5.355
C-H   CC#CC1[CH]OC(=O)C1CCl + [H]   4.286
C-H   CC#CC1COC(=O)C1[CH]Cl + [H]   4.278
C-H   CC#CC1COC(=O)[C]1CCl + [H]    4.051
C-H   [CH2]C#CC1COC(=O)C1CCl + [H]  3.965
C-H   CC#C[C]1COC(=O)C1CCl + [H]    3.772
C-C   CC#CC1[CH]C(=O)OC1 + [CH2]Cl  3.700
C-Cl  [CH2]C1C(=O)OCC1C#CC + [Cl]   3.663

**CN(C)C=C(O)CP(C)C**

bond  radicals formed              bond dissociation enthalpy (eV)
C-O   CN(C)C=[C]CP(C)C + [OH]      4.773
C-H   CN(C)[C]=C(O)CP(C)C + [H]    4.582
C-C   CN(C)C=[C]O + [CH2]P(C)C     4.404
C-H   [CH2]P(C)CC(O)=CN(C)C + [H]  4.235
C-N   C[N]C + [CH]=C(O)CP(C)C      4.180
C-H   [CH2]N(C)C=C(O)CP(C)C + [H]  4.075
C-H   CN(C)C=C(O)[CH]P(C)C + [H]   3.614
C-P   C[P]CC(O)=CN(C)C + [CH3]     3.229
O-H   CN(C)C=C([O])CP(C)C + [H]    3.108
C-P   [CH2]C(O)=CN(C)C + C[P]C     2.668
C-N   [CH3] + C[N]C=C(O)CP(C)C     2.556

**C=C(C1CC1)N(C)C**

bond  radicals formed            bond dissociation enthalpy (eV)
C-H   [CH]=C(C1CC1)N(C)C + [H]   4.928
C-H   C=C(C1[CH]C1)N(C)C + [H]   4.713
C-C   C=[C]N(C)C + [CH]1CC1      4.577
C-H   C=C([C]1CC1)N(C)C + [H]    4.255
C-N   C=[C]C1CC1 + C[N]C         3.950
C-H   [CH2]N(C)C(=C)C1CC1 + [H]  3.893
C-N   C=C([N]C)C1CC1 + [CH3]     3.014